**Calculated conformers (gas phase, atoms numbered as in the SMILES, hydrogens last, machine-learned potential, ±0.4 kJ/mol)**

**CC(=O)COCCN**

conformer: shape, relative energy (kJ/mol)
1: C1-C2-C4-O5 18°; C2-C4-O5-C6 -175°; C4-O5-C6-C7 179°; O5-C6-C7-N8 -63°; C6-C7-N8-H18 62°, 0.00
2: C1-C2-C4-O5 -8°; C2-C4-O5-C6 176°; C4-O5-C6-C7 -178°; O5-C6-C7-N8 60°; C6-C7-N8-H18 62°, 1.19
3: C1-C2-C4-O5 -32°; C2-C4-O5-C6 -77°; C4-O5-C6-C7 -177°; O5-C6-C7-N8 64°; C6-C7-N8-H18 -179°, 2.27
4: C1-C2-C4-O5 -179°; C2-C4-O5-C6 -76°; C4-O5-C6-C7 170°; O5-C6-C7-N8 -63°; C6-C7-N8-H18 -60°, 2.92
5: C1-C2-C4-O5 177°; C2-C4-O5-C6 76°; C4-O5-C6-C7 176°; O5-C6-C7-N8 -63°; C6-C7-N8-H18 178°, 3.17

**C#CC/C(CC#CC)=N/O**

1: C2-C3-C4-C5 -58°; C3-C4-C5-C6 -51°; C4-N9-O10-H19 -179°, 0.00
2: C2-C3-C4-C5 58°; C3-C4-C5-C6 43°; C4-N9-O10-H19 179°, 0.02
3: C2-C3-C4-C5 -58°; C3-C4-C5-C6 -53°; C4-N9-O10-H19 -179°, 0.02
4: C2-C3-C4-C5 52°; C3-C4-C5-C6 -102°; C4-N9-O10-H19 -180°, 7.16
5: C2-C3-C4-C5 -52°; C3-C4-C5-C6 102°; C4-N9-O10-H19 180°, 7.23

**C#CC/C(CC#CC)=N\O**

1: C2-C3-C4-C5 54°; C3-C4-C5-C6 59°; C4-N9-O10-H19 179°, 0.00
2: C2-C3-C4-C5 54°; C3-C4-C5-C6 57°; C4-N9-O10-H19 179°, 0.01
3: C2-C3-C4-C5 55°; C3-C4-C5-C6 58°; C4-N9-O10-H19 180°, 0.02
4: C2-C3-C4-C5 101°; C3-C4-C5-C6 -52°; C4-N9-O10-H19 180°, 5.34
5: C2-C3-C4-C5 -102°; C3-C4-C5-C6 51°; C4-N9-O10-H19 -179°, 5.69

**CC(=O)C[C@@H]1O[C@@H]1c1ccc(C#N)cc1**

1: C1-C2-C4-C5 176°; C2-C4-C5-O6 153°; O6-C7-C8-C9 14°, 0.00
2: C1-C2-C4-C5 174°; C2-C4-C5-O6 155°; O6-C7-C8-C9 14°, 0.03
3: C1-C2-C4-C5 87°; C2-C4-C5-O6 -74°; O6-C7-C8-C9 2°, 5.12

**CC(=O)C[C@@H]1O[C@H]1c1ccc(C#N)cc1**

1: C1-C2-C4-C5 -98°; C2-C4-C5-O6 35°; O6-C7-C8-C9 -164°, 0.00
2: C1-C2-C4-C5 170°; C2-C4-C5-O6 154°; O6-C7-C8-C9 -173°, 0.49

**COc1ccc(N(C)C)nn1**

1: C1-O2-C3-C4 180°; C5-C6-N7-C8 -168°, 0.00
2: C1-O2-C3-C4 -180°; C5-C6-N7-C8 -45°, 0.29
3: C1-O2-C3-C4 -2°; C5-C6-N7-C8 -166°, 22.74